A distorted molecule: computed positions (Å) and forces (eV/Å, ±0.009); atoms in the order of the SMILES, hydrogens last

COCCOCOCCCO

Energy above the relaxed shape: 0.974 eV

27
positions, forces
C -0.465 -0.258 -3.475 -0.204 1.010 1.047
O -0.227 0.162 -2.095 -1.320 -0.411 -1.873
C 0.797 1.096 -2.029 3.093 -4.081 3.514
C 1.030 1.317 -0.495 -0.046 1.571 -1.180
O 1.450 0.191 0.219 0.349 -0.010 -1.551
C 1.806 0.443 1.519 -1.139 -1.998 1.909
O 0.982 -0.428 2.356 1.996 0.688 -0.488
C -0.342 -0.035 2.590 0.380 0.075 -0.173
C -1.221 -1.200 2.287 -2.601 1.607 -0.741
C -1.373 -1.528 0.817 1.613 0.914 -1.186
O -1.936 -0.359 0.100 0.696 -1.385 0.724
H -1.329 -0.912 -3.514 -0.072 0.018 0.293
H 0.403 -0.803 -3.810 0.336 0.003 -0.364
H -0.677 0.650 -4.073 0.277 -0.576 0.057
H 1.768 0.557 -2.370 -1.247 1.086 0.097
H 0.692 2.003 -2.504 -0.746 1.972 -1.262
H 1.769 2.136 -0.456 0.045 -0.229 0.222
H 0.125 1.684 -0.026 -0.446 0.233 -0.144
H 1.663 1.484 1.844 0.192 -0.146 -0.326
H 2.805 0.029 1.702 -0.141 0.566 -0.017
H -0.404 0.335 3.604 -0.322 -0.260 0.514
H -0.624 0.776 1.975 -0.260 1.000 -0.932
H -0.885 -1.986 2.861 0.605 -2.122 1.022
H -2.240 -0.943 2.604 0.120 -0.062 0.379
H -0.317 -1.682 0.454 -1.052 -0.046 -0.073
H -1.969 -2.426 0.583 0.133 0.416 0.424
H -1.363 -0.264 -0.676 -0.240 0.167 0.106